Computed conformers of C=COB(O)[C@@H]1Cc2cc3c(nc21)C[C@@](O)(OC)S3 (isolated molecules, atoms numbered as in the SMILES, hydrogens last, from a machine-learned potential, ±0.1 kcal/mol):

conformer: shape | relative energy (kcal/mol)
1: C1-C2-O3-B4 -179°; C2-O3-B4-O5 0°; O3-B4-O5-H23 176°; O3-B4-C6-C7 -48°; C14-C15-O16-H30 -136° | 0.00
2: C1-C2-O3-B4 -178°; C2-O3-B4-O5 1°; O3-B4-O5-H23 176°; O3-B4-C6-C7 -46°; C14-C15-O16-H30 156° | 0.18
3: C1-C2-O3-B4 -179°; C2-O3-B4-O5 1°; O3-B4-O5-H23 176°; O3-B4-C6-C7 -48°; C14-C15-O16-H30 71° | 0.30
4: C1-C2-O3-B4 172°; C2-O3-B4-O5 175°; O3-B4-O5-H23 179°; O3-B4-C6-C7 -56°; C14-C15-O16-H30 -176°; hydrogen bond O5-H···N12 2.29 Å | 2.86